Conformers (computed, gas phase, atoms numbered as in the SMILES, hydrogens last, ±0.4 kJ/mol)

O=C1C[C@@H](C2CC2)CN1C(F)(F)F:

| conformer | shape | relative energy (kJ/mol) |
| --- | --- | --- |
| 1 | C3-C4-C5-C6 -158°; C8-N9-C10-F11 86° | 0.00 |
| 2 | C3-C4-C5-C6 -88°; C8-N9-C10-F11 31° | 0.86 |
| 3 | C3-C4-C5-C6 42°; C8-N9-C10-F11 -152° | 4.10 |
| 4 | C3-C4-C5-C6 28°; C8-N9-C10-F11 -89° | 5.21 |
| 5 | C3-C4-C5-C6 145°; C8-N9-C10-F11 -31° | 5.36 |

O=C1C[C@@H](C2CC2)CN1CO:

| conformer | shape | relative energy (kJ/mol) |
| --- | --- | --- |
| 1 | C3-C4-C5-C6 -160°; C8-N9-C10-O11 84°; N9-C10-O11-H24 71° | 0.00 |
| 2 | C3-C4-C5-C6 -87°; C8-N9-C10-O11 103°; N9-C10-O11-H24 67° | 3.48 |
| 3 | C3-C4-C5-C6 -88°; C8-N9-C10-O11 -106°; N9-C10-O11-H24 -67° | 3.66 |
| 4 | C3-C4-C5-C6 41°; C8-N9-C10-O11 84°; N9-C10-O11-H24 71° | 4.06 |
| 5 | C3-C4-C5-C6 145°; C8-N9-C10-O11 83°; N9-C10-O11-H24 71° | 4.71 |